## Enthalpies of homolysis, calculated (gas phase, 298.15 K, from a machine-learned potential, ±1.7 kJ/mol)

### BCC(C)=O

bond,radicals formed,enthalpy of homolysis (kJ/mol)
C-C,B[CH2] + C[C]=O,318
C-C,BC[C]=O + [CH3],352
C-H,B[CH]C(C)=O + [H],382
C-H,BCC([CH2])=O + [H],405
C-B,[BH2] + [CH2]C(C)=O,414
B-H,[BH]CC(C)=O + [H],437

### BCC(C)C

bond,radicals formed,enthalpy of homolysis (kJ/mol)
C-C,B[CH2] + C[CH]C,330
C-C,BC[CH]C + [CH3],367
C-H,B[CH]C(C)C + [H],374
C-H,BC[C](C)C + [H],404
C-H,BCC([CH2])C + [H],426
C-B,[BH2] + [CH2]C(C)C,431
B-H,[BH]CC(C)C + [H],435

### BCC(F)(F)F

bond,radicals formed,enthalpy of homolysis (kJ/mol)
C-C,B[CH2] + F[C](F)F,391
C-H,B[CH]C(F)(F)F + [H],407
B-H,[BH]CC(F)(F)F + [H],442
C-B,[BH2] + [CH2]C(F)(F)F,450
C-F,BC[C](F)F + [F],535

### BCC(F)F

bond,radicals formed,enthalpy of homolysis (kJ/mol)
C-C,B[CH2] + F[CH]F,368
C-H,B[CH]C(F)F + [H],398
C-H,BC[C](F)F + [H],424
B-H,[BH]CC(F)F + [H],439
C-B,[BH2] + [CH2]C(F)F,445
C-F,BC[CH]F + [F],507

### BCC(N)=O

bond,radicals formed,enthalpy of homolysis (kJ/mol)
C-C,B[CH2] + N[C]=O,332
C-H,B[CH]C(N)=O + [H],380
C-N,BC[C]=O + [NH2],409
C-B,[BH2] + [CH2]C(N)=O,422
B-H,[BH]CC(N)=O + [H],439
N-H,BCC([NH])=O + [H],466

### BCC1CC1

bond,radicals formed,enthalpy of homolysis (kJ/mol)
C-H,B[CH]C1CC1 + [H],350
C-C,B[CH2] + [CH]1CC1,373
C-B,[BH2] + [CH2]C1CC1,417
B-H,[BH]CC1CC1 + [H],437
C-H,BC[C]1CC1 + [H],439
C-H,BCC1[CH]C1 + [H],454

### BCC1CCC1

bond,radicals formed,enthalpy of homolysis (kJ/mol)
C-C,B[CH2] + [CH]1CCC1,339
C-H,B[CH]C1CCC1 + [H],370
C-H,BC[C]1CCC1 + [H],407
C-H,BCC1C[CH]C1 + [H],419
C-H,BCC1[CH]CC1 + [H],420
C-B,[BH2] + [CH2]C1CCC1,426
B-H,[BH]CC1CCC1 + [H],437

### BCCC#C

bond,radicals formed,enthalpy of homolysis (kJ/mol)
C-C,B[CH2] + C#C[CH2],290
C-H,BC[CH]C#C + [H],358
C-H,B[CH]CC#C + [H],378
C-B,[BH2] + C#CC[CH2],433
B-H,[BH]CCC#C + [H],436
C-C,BC[CH2] + [C]#C,519
C-H,BCCC#[C] + [H],557